**Effects of one substituent (calculated, gas phase, 298.15 K, machine-learned potential, ±0.6 kcal/mol)**

Bond dissociation enthalpy

substituent	molecule	product	bond dissociation enthalpy (kcal/mol)
methylsulfonyl	C#CC(CS(C)(=O)=O)OC(C)=O	C#C[C](CS(C)(=O)=O)OC(C)=O + [H]	86.8
4-aminophenyl	C#CC(Cc1ccc(N)cc1)OC(C)=O	C#C[C](Cc1ccc(N)cc1)OC(C)=O + [H]	88.8
2-thienyl	C#CC(Cc1cccs1)OC(C)=O	C#C[C](Cc1cccs1)OC(C)=O + [H]	88.7
acetoxy	C#CC(COC(C)=O)OC(C)=O	C#C[C](COC(C)=O)OC(C)=O + [H]	90.1
2-oxopropyl	C#CC(CCC(C)=O)OC(C)=O	C#C[C](CCC(C)=O)OC(C)=O + [H]	90.0

Deprotonation enthalpy

substituent	molecule	product	deprotonation enthalpy (kcal/mol)
4-cyanophenyl	N#Cc1ccc(C(O)CCN)cc1	N#Cc1ccc(C([O-])CCN)cc1	357.9
2-thienyl	NCCC(O)c1cccs1	NCCC([O-])c1cccs1	362.6
H	NCCCO	NCCC[O-]	372.7
trimethylsilyl	C[Si](C)(C)C(O)CCN	C[Si](C)(C)C([O-])CCN	367.7
ethyl	CCC(O)CCN	CCC([O-])CCN	371.4

Reduction of the azide with hydrogen with [H][H]

substituent	molecule	product	reaction enthalpy (kcal/mol)
4-fluorophenyl	[N-]=[N+]=NC(=O)Cc1ccc(F)cc1	NC(=O)Cc1ccc(F)cc1 + N#N	-83.1
phenoxy	[N-]=[N+]=NC(=O)COc1ccccc1	NC(=O)COc1ccccc1 + N#N	-86.7
ethynyl	C#CCC(=O)N=[N+]=[N-]	C#CCC(N)=O + N#N	-86.2
tert-butyl	CC(C)(C)CC(=O)N=[N+]=[N-]	CC(C)(C)CC(N)=O + N#N	-82.6
4-(trifluoromethyl)phenyl	[N-]=[N+]=NC(=O)Cc1ccc(C(F)(F)F)cc1	NC(=O)Cc1ccc(C(F)(F)F)cc1 + N#N	-83.9